## Computed conformers (isolated molecules, atoms numbered as in the SMILES, hydrogens last, from a machine-learned potential, ±0.1 kcal/mol)

### CC(=O)OCNC(=O)NCCl

| conformer | shape | ΔE (kcal/mol) |
| --- | --- | --- |
| 1 | C1-C2-O4-C5 178°; C2-O4-C5-N6 67°; O4-C5-N6-C7 85°; C5-N6-C7-O8 10°; N6-C7-N9-C10 -165° | 0.00 |
| 2 | C1-C2-O4-C5 178°; C2-O4-C5-N6 67°; O4-C5-N6-C7 83°; C5-N6-C7-O8 10°; N6-C7-N9-C10 167° | 0.23 |
| 3 | C1-C2-O4-C5 177°; C2-O4-C5-N6 -87°; O4-C5-N6-C7 116°; C5-N6-C7-O8 153°; N6-C7-N9-C10 171°; hydrogen bond N9-H···O3 1.91 Å | 0.73 |
| 4 | C1-C2-O4-C5 -179°; C2-O4-C5-N6 69°; O4-C5-N6-C7 81°; C5-N6-C7-O8 7°; N6-C7-N9-C10 4° | 0.91 |
| 5 | C1-C2-O4-C5 178°; C2-O4-C5-N6 -177°; O4-C5-N6-C7 78°; C5-N6-C7-O8 7°; N6-C7-N9-C10 -1° | 3.42 |

### C[Si](C)(C)[C@@H]1CCC[C@@H]1CCCc1nnn[nH]1

| conformer | shape | ΔE (kcal/mol) |
| --- | --- | --- |
| 1 | C1-Si2-C5-C6 -73°; C8-C9-C10-C11 67°; C9-C10-C11-C12 174°; C10-C11-C12-C13 -62°; C11-C12-C13-N14 97° | 0.00 |
| 2 | C1-Si2-C5-C6 -72°; C8-C9-C10-C11 64°; C9-C10-C11-C12 179°; C10-C11-C12-C13 65°; C11-C12-C13-N14 33° | 0.31 |
| 3 | C1-Si2-C5-C6 70°; C8-C9-C10-C11 173°; C9-C10-C11-C12 178°; C10-C11-C12-C13 63°; C11-C12-C13-N14 77° | 1.06 |
| 4 | C1-Si2-C5-C6 50°; C8-C9-C10-C11 64°; C9-C10-C11-C12 176°; C10-C11-C12-C13 -178°; C11-C12-C13-N14 97° | 1.09 |

### CC(=O)O[C@@H]1CCC(=O)[C@@H](Cl)C1

| conformer | shape | ΔE (kcal/mol) |
| --- | --- | --- |
| 1 | C1-C2-O4-C5 180°; C2-O4-C5-C6 -81° | 0.00 |
| 2 | C1-C2-O4-C5 179°; C2-O4-C5-C6 -81° | 0.47 |
| 3 | C1-C2-O4-C5 -179°; C2-O4-C5-C6 -157° | 0.63 |
| 4 | C1-C2-O4-C5 -180°; C2-O4-C5-C6 64° | 2.41 |
| 5 | C1-C2-O4-C5 178°; C2-O4-C5-C6 -78° | 3.31 |

### CC(=O)O[C@@H]1CCC(=O)[C@H](Cl)C1

| conformer | shape | ΔE (kcal/mol) |
| --- | --- | --- |
| 1 | C1-C2-O4-C5 -176°; C2-O4-C5-C6 -164° | 0.00 |
| 2 | C1-C2-O4-C5 180°; C2-O4-C5-C6 -81° | 0.56 |
| 3 | C1-C2-O4-C5 -180°; C2-O4-C5-C6 -157° | 0.62 |
| 4 | C1-C2-O4-C5 -180°; C2-O4-C5-C6 -81° | 0.98 |
| 5 | C1-C2-O4-C5 180°; C2-O4-C5-C6 64° | 3.53 |

### Br[C@@H](c1ccccc1)[C@@H]1CO1

| conformer | shape | ΔE (kcal/mol) |
| --- | --- | --- |
| 1 | Br1-C2-C3-C4 64°; Br1-C2-C9-C10 146° | 0.00 |
| 2 | Br1-C2-C3-C4 -105°; Br1-C2-C9-C10 26° | 0.56 |

### Br[C@@H](c1ccccc1)[C@H]1CO1

| conformer | shape | ΔE (kcal/mol) |
| --- | --- | --- |
| 1 | Br1-C2-C3-C4 58°; Br1-C2-C9-C10 89° | 0.00 |
| 2 | Br1-C2-C3-C4 59°; Br1-C2-C9-C10 -149° | 0.16 |
| 3 | Br1-C2-C3-C4 69°; Br1-C2-C9-C10 -26° | 1.18 |